Computed tautomeric equilibria (isolated molecules, 298.15 K, machine-learned potential, ±0.6 kcal/mol)

tautomer A	tautomer B	ΔH (A to B) (kcal/mol)	ΔG (A to B) (kcal/mol)
C=C(O)OC1CCCC(C(C)(C)C)N1	CC(=O)OC1CCCC(C(C)(C)C)N1	-28.0	-28.9
C=C(O)C1CCCC(OC(C)=O)N1	CC(=O)OC1CCCC(C(C)=O)N1	-13.2	-13.7
CC(=O)OC1CCCC(=C(C)O)N1	CC(=O)OC1CCCC(C(C)=O)N1	-9.2	-9.3
C=C(O)OC1CCCC(C(C)=O)N1	CC(=O)OC1CCCC(C(C)=O)N1	-28.5	-29.3
C=C(O)OC1CCCC(C(=C)O)N1	CC(=O)OC1CCCC(C(C)=O)N1	-38.0	-39.2
C=C(O)OC1CCCC(C(C)C)N1	CC(=O)OC1CCCC(C(C)C)N1	-30.0	-30.4